Computed positions (Å) and forces (meV/Å, ±9), one bond to hydrogen stretched or pressed. Atoms in the order of the SMILES, hydrogens last

molecule,bond,relaxed length (Å),length (Å),"force on H, away from its neighbour (meV/Å)",energy above the relaxed shape (meV)
N#CC[C@@H]1C[C@H]1c1ccccc1,C5–H16,1.079,1.403,-4750,1037
C=C/C(O)=C\C(C)=O,C1–H9,1.080,0.994,3889,153
C=C[C@@H](S/C=C\B(O)O)C(N)=O,C3–H16,1.087,1.304,-3949,524
COC(=O)C/C(=N\CC(C)=O)OC,C1–H14,1.086,0.999,3791,152
CO/C=C/N(C)C,C1–H8,1.085,0.999,3736,147
CC#C[C@@H]1C=C(CC(C)=O)C1,C9–H20,1.090,1.418,-4499,996

# N#CC[C@@H]1C[C@H]1c1ccccc1

23
positions, forces
N 3.884 3.132 -1.299 32 41 -41
C 3.323 2.419 -0.584 -31 -48 44
C 2.592 1.511 0.304 21 53 -5
C 1.285 1.065 -0.305 -82 24 -183
C 0.085 1.948 -0.190 -2606 -60 -3131
C 0.158 0.672 0.617 -192 19 -226
C -0.711 -0.489 0.301 18 -15 6
C -1.143 -1.321 1.333 -20 -42 1
C -1.953 -2.422 1.073 20 43 -26
C -2.345 -2.706 -0.230 -9 -16 43
C -1.920 -1.882 -1.267 -4 11 -17
C -1.112 -0.783 -1.004 13 -33 -22
H 3.232 0.655 0.525 -24 8 -7
H 2.407 2.032 1.244 8 -6 -8
H 1.376 0.482 -1.212 4 -23 22
H -0.820 1.981 -1.261 3049 -54 3642
H 0.200 2.882 0.342 -174 71 -186
H 0.360 0.799 1.672 -33 38 58
H -0.843 -1.105 2.350 3 5 11
H -2.278 -3.053 1.887 -8 -15 16
H -2.975 -3.559 -0.435 1 -1 -6
H -2.220 -2.094 -2.283 6 1 4
H -0.794 -0.155 -1.826 7 -1 10

# C=C/C(O)=C\C(C)=O

16
positions, forces
C -1.156 2.839 0.303 -2768 -2350 -878
C -0.943 1.534 0.101 -84 -29 -8
C 0.380 0.933 0.211 -31 12 -13
O 1.353 1.824 0.520 -26 16 0
C 0.666 -0.379 0.033 20 -33 6
C -0.284 -1.452 -0.297 -39 28 2
C 0.334 -2.825 -0.418 6 -3 -7
O -1.481 -1.292 -0.465 15 -14 -3
H -0.415 3.459 0.536 2898 2427 914
H -2.152 3.247 0.216 -31 -48 -18
H -1.741 0.855 -0.151 14 -11 0
H 2.191 1.360 0.580 18 2 2
H 1.700 -0.687 0.148 1 8 0
H -0.436 -3.548 -0.665 0 -3 0
H 0.815 -3.101 0.520 5 -3 7
H 1.102 -2.822 -1.191 3 -1 -2

# C=C[C@@H](S/C=C\B(O)O)C(N)=O

22
positions, forces
C 0.802 3.376 -0.677 -22 69 -5
C -0.009 2.370 -0.994 236 -49 93
C 0.399 0.930 -0.889 3189 -266 1347
S -0.731 0.121 0.289 108 3 -45
C -0.091 -1.521 0.250 -29 28 -21
C -0.010 -2.321 1.322 4 -11 13
B -0.305 -1.976 2.821 1 -15 34
O -0.527 -0.725 3.310 -3 13 -23
O -0.303 -3.023 3.691 5 10 -28
C 0.396 0.275 -2.273 274 -26 73
N -0.821 -0.061 -2.766 8 26 20
O 1.433 0.136 -2.886 -50 -15 -55
H 0.482 4.402 -0.781 0 -12 2
H 1.805 3.196 -0.313 -24 -13 -9
H -1.009 2.562 -1.365 -15 -23 -7
H 1.621 0.839 -0.442 -3671 290 -1429
H 0.184 -1.870 -0.739 2 1 2
H 0.323 -3.333 1.118 5 -8 3
H -0.494 -0.045 2.630 2 -5 17
H -0.468 -2.734 4.591 -6 7 7
H -1.621 -0.101 -2.162 -20 -6 20
H -0.853 -0.513 -3.662 4 2 -6

# COC(=O)C/C(=N\CC(C)=O)OC

26
positions, forces
C 1.412 1.686 -3.000 1506 2165 2464
O 1.873 0.892 -1.899 32 -42 93
C 0.912 0.208 -1.274 35 25 -32
O -0.242 0.192 -1.615 -15 3 -12
C 1.477 -0.531 -0.082 15 -21 -2
C 0.392 -1.279 0.635 -15 -7 19
N -0.342 -0.888 1.595 0 -4 -13
C -0.119 0.451 2.123 2 -15 8
C -0.633 1.532 1.181 7 52 -25
C -2.079 1.459 0.785 15 -26 32
O 0.116 2.393 0.769 -19 -31 17
O 0.236 -2.498 0.097 -5 -14 15
C -0.834 -3.278 0.631 -3 9 -13
H 0.987 1.105 -3.693 -1607 -2226 -2614
H 2.296 2.173 -3.394 8 38 45
H 0.692 2.420 -2.649 40 47 40
H 2.236 -1.227 -0.433 -9 7 -3
H 1.958 0.202 0.563 5 11 5
H -0.666 0.528 3.063 7 1 0
H 0.932 0.662 2.325 -6 4 0
H -2.709 1.421 1.674 4 -1 -11
H -2.241 0.538 0.225 -1 -2 -4
H -2.336 2.314 0.171 -8 19 -12
H -0.817 -4.208 0.074 1 7 1
H -1.781 -2.761 0.495 6 -4 0
H -0.681 -3.458 1.692 3 5 3

# CO/C=C/N(C)C

18
positions, forces
C 2.415 -0.185 -1.731 -2204 -311 2746
O 1.363 0.721 -1.974 -63 20 35
C 0.366 0.738 -1.042 3 3 -2
C 0.334 0.033 0.099 28 -12 -15
N -0.655 0.135 1.090 -37 -6 18
C -1.768 0.998 0.767 36 -4 15
C -1.089 -1.161 1.581 19 2 -5
H 3.047 -0.097 -2.500 2353 332 -2883
H 2.936 0.058 -0.801 -47 -26 49
H 2.044 -1.211 -1.675 -34 -20 58
H -0.405 1.436 -1.324 -11 1 -4
H 1.124 -0.662 0.347 -4 9 -3
H -1.410 2.010 0.588 -3 4 -5
H -2.453 1.018 1.611 -11 3 9
H -2.318 0.659 -0.123 -10 -5 -15
H -0.218 -1.751 1.864 -14 3 -3
H -1.658 -1.725 0.828 -1 7 6
H -1.713 -1.024 2.462 0 0 -1

# CC#C[C@@H]1C=C(CC(C)=O)C1

23
positions, forces
C -3.902 -0.706 1.596 -4 -19 4
C -2.443 -0.683 1.626 59 1 4
C -1.235 -0.675 1.660 -63 4 -17
C 0.221 -0.653 1.669 14 1 2
C 0.887 0.652 1.262 29 20 31
C 1.508 0.122 0.200 7 -31 31
C 2.415 0.640 -0.861 -1 26 -2
C 1.778 0.503 -2.236 -231 -101 283
C 0.515 1.287 -2.472 -2534 -1147 2288
O 2.259 -0.218 -3.081 -34 42 -71
C 0.930 -1.263 0.407 9 -20 -12
H -4.262 -1.634 1.157 -4 2 0
H -4.289 0.121 1.004 -6 14 -3
H -4.310 -0.626 2.601 2 4 -5
H 0.599 -1.069 2.603 1 -4 9
H 0.853 1.641 1.698 -5 -7 -9
H 3.349 0.079 -0.878 3 6 -8
H 2.634 1.693 -0.670 -5 2 3
H 0.686 2.345 -2.274 -211 -74 202
H -0.488 0.855 -1.567 3189 1368 -2863
H 0.179 1.146 -3.495 -212 -105 134
H 0.235 -1.603 -0.360 0 7 -2
H 1.649 -2.054 0.622 -4 11 3